Tautomeric equilibria, computed (gas phase, 298.15 K, ±0.6 kcal/mol)

tautomer A	tautomer B	ΔH (A to B) (kcal/mol)	ΔG (A to B) (kcal/mol)	B at equilibrium (%)
CS(=O)(=O)CC=CC(=O)CC(=N)O	CS(=O)(=O)CC=CC(=O)CC(N)=O	-14.5	-14.1	>99
CS(=O)(=O)CC=CC(=O)C=C(N)O	CS(=O)(=O)CC=CC(=O)CC(N)=O	-3.2	-2.7	99
CS(=O)(=O)CC=CC(O)=CC(N)=O	CS(=O)(=O)CC=CC(=O)CC(N)=O	1.9	2.0	3
CS(=O)(=O)CC=CC(O)=CC(=N)O	CS(=O)(=O)CC=CC(=O)CC(N)=O	-15.1	-15.4	>99
CS(=O)(=O)CC=CC(O)=CCN	CS(=O)(=O)CC=CC(=O)CCN	-4.3	-4.5	>99
CS(=O)(=O)CC=CC(O)=CCl	CS(=O)(=O)CC=CC(=O)CCl	-4.3	-4.1	>99